# Calculated reaction enthalpies from bond strengths (gas phase, 298.15 K, bond dissociation enthalpies in kJ/mol, ±2 kJ/mol)

CC(=O)OC(C)(C)CO + ClCl -> CC(=O)OC(C)(CO)CCl + Cl
Broken: C-H in CC(=O)OC(C)(C)CO 430, Cl-Cl in ClCl 242
Formed: C-Cl in CC(=O)OC(C)(CO)CCl 354, H-Cl in Cl 431
ΔH = 672 - 785 = -113 kJ/mol

COC(=O)c1ccnc(Cl)c1 + C -> COC(=O)c1cc(Cl)ncc1C + [H][H]
Broken: C-H in COC(=O)c1ccnc(Cl)c1 483, C-H in C 438
Formed: C-C in COC(=O)c1cc(Cl)ncc1C 440, H-H in [H][H] 435
ΔH = 921 - 875 = 46 kJ/mol

COCC(O)CC(=O)O + CCl -> COCC(CC(=O)O)OC + Cl
Broken: O-H in COCC(O)CC(=O)O 450, C-Cl in CCl 350
Formed: O-C in COCC(CC(=O)O)OC 344, H-Cl in Cl 431
ΔH = 800 - 775 = 25 kJ/mol

CC(=O)COC(=O)NCC(=O)O + ClCl -> CC(=O)Cl + O=C(O)CNC(=O)OCCl
Broken: C-C in CC(=O)COC(=O)NCC(=O)O 342, Cl-Cl in ClCl 242
Formed: C-Cl in CC(=O)Cl 352, C-Cl in O=C(O)CNC(=O)OCCl 344
ΔH = 584 - 696 = -112 kJ/mol